Computed forces (±0.009 eV/Å), one bond to hydrogen stretched or pressed. Atoms in the order of the SMILES, hydrogens last

| molecule | bond | relaxed length (Å) | length (Å) | force on H, away from its neighbour (eV/Å) | energy above the relaxed shape (eV) |
| --- | --- | --- | --- | --- | --- |
| S=C(NCl)N[C@@H]1CO1 | C7–H13 | 1.08 | 0.95 | 6.63 | 0.38 |